Computed reaction thermochemistry (gas phase, 298.15 K, ±3 kJ/mol)

reaction: type | ΔH (kJ/mol) | Gibbs energy of reaction (kJ/mol)
CSCOC(=O)C(O)S(C)(=O)=O + C (methane) ⇌ CS(=O)(=O)CO + CSCOC(C)=O: exchange of groups with methane | 6.8 | -8.1
CSCOC(=O)C(O)S(C)(=O)=O + OO (hydrogen peroxide) ⇌ CS(=O)COC(=O)C(O)S(C)(=O)=O + O (water): oxidation of the sulfur atom with hydrogen peroxide | -204.2 | -197.3
CSCOC(=O)C(O)S(C)(=O)=O + ClCl (chlorine) ⇌ CSCOC(=O)C(O)(Cl)S(C)(=O)=O + Cl (hydrogen chloride): chlorination of a saturated carbon | -111.7 | -108.0
CSCOC(=O)C(O)S(C)(=O)=O + O (water) ⇌ CS(=O)(=O)C(O)C(=O)O + CSCO: hydrolysis of the C(=O)-O bond | 12.5 | 6.3
CSCOC(=O)C(O)S(C)(=O)=O + ClCl (chlorine) ⇌ CSCOC(=O)C(O)S(=O)(=O)CCl + Cl (hydrogen chloride): chlorination of a saturated carbon | -94.1 | -90.7
CSCOC(=O)C(O)S(C)(=O)=O + C (methane) ⇌ CC(O)S(C)(=O)=O + CSCOC=O: exchange of groups with methane | 19.8 | 7.9
CSCOC(=O)C(O)S(C)(=O)=O ⇌ CSCOC(=O)C(=O)S(C)(=O)=O + [H][H] (hydrogen): loss of hydrogen from the alcohol | 125.2 | 86.5
O=[N+]([O-])CCCCCO ⇌ O=CCCCC[N+](=O)[O-] + [H][H] (hydrogen): loss of hydrogen from the alcohol | 67.7 | 30.3
O=[N+]([O-])CCCCCO + ClCl (chlorine) ⇌ O=[N+]([O-])C(Cl)CCCCO + Cl (hydrogen chloride): chlorination of a saturated carbon | -108.6 | -105.7
O=[N+]([O-])CCCCCO + 3 [H][H] (hydrogen) ⇌ NCCCCCO + 2 O (water): reduction of the nitro group with hydrogen | -431.1 | -412.9
O=[N+]([O-])CCCCCO + C (methane) ⇌ CCCCO (1-butanol) + CC[N+](=O)[O-]: exchange of groups with methane | 14.5 | 1.9
O=[N+]([O-])CCCCCO + C (methane) ⇌ CCCC[N+](=O)[O-] + CCO (ethanol): exchange of groups with methane | 11.1 | -0.2
O=[N+]([O-])CCCCCO ⇌ C=CCCC[N+](=O)[O-] + O (water): loss of water | 33.8 | -13.7
O=[N+]([O-])CCCCCO + ClCl (chlorine) ⇌ O=[N+]([O-])CCCC(Cl)CO + Cl (hydrogen chloride): chlorination of a saturated carbon | -135.4 | -133.4
CC#CCC(C)(C)C + ClCl (chlorine) ⇌ CC(C)(C)CC#CCCl + Cl (hydrogen chloride): chlorination of a saturated carbon | -103.1 | -99.0
CC#CCC(C)(C)C + [H][H] (hydrogen) ⇌ CC=CCC(C)(C)C: hydrogenation of the C#C bond to C=C | -156.3 | -116.1
CC#CCC(C)(C)C + ClCl (chlorine) ⇌ CC#CC(Cl)C(C)(C)C + Cl (hydrogen chloride): chlorination of a saturated carbon | -114.9 | -112.2
CC#CCC(C)(C)C + C (methane) ⇌ CC (ethane) + CC#CCC(C)C: exchange of groups with methane | 23.4 | 17.7
CC(C)C=CCF + BrBr (bromine) ⇌ CC(C)C(Br)C(Br)CF: addition of bromine to the C=C bond | -115.8 | -64.5
CC(C)C=CCF + C (methane) ⇌ CC (ethane) + CCC=CCF: exchange of groups with methane | 18.1 | 15.1
CC(C)C=CCF + [H][H] (hydrogen) ⇌ CC(C)CCCF: hydrogenation of the C=C bond | -120.9 | -83.3
CC(C)C=CCF + C=CC=C (1,3-butadiene) ⇌ CC(C)C1CC=CCC1CF: Diels-Alder reaction with 1,3-butadiene | -158.6 | -92.4
CC(C)C=CCF + ClCl (chlorine) ⇌ CC(C=CCF)CCl + Cl (hydrogen chloride): chlorination of a saturated carbon | -118.3 | -116.3
CC(C)C=CCF + Br (hydrogen bromide) ⇌ CC(C)CC(Br)CF: addition of hydrogen bromide to the C=C bond | -74.2 | -26.7
CC(C)C=CCF + Cl (hydrogen chloride) ⇌ CC(C)CC(Cl)CF: addition of hydrogen chloride to the C=C bond | -65.4 | -18.3
CC(C)C=CCF + Br (hydrogen bromide) ⇌ CC(C)C(Br)CCF: addition of hydrogen bromide to the C=C bond | -78.1 | -30.3